Calculated conformers (isolated molecules, atoms numbered as in the SMILES, hydrogens last, from a machine-learned potential, ±0.4 kJ/mol)

**CCOc1cc(C(C)C)nc(COC(C)=O)n1**

| conformer | shape | relative energy (kJ/mol) |
| --- | --- | --- |
| 1 | C1-C2-O3-C4 80°; C2-O3-C4-C5 -177°; C5-C6-C7-C8 118°; N10-C11-C12-O13 -177°; C11-C12-O13-C14 -75° | 0.00 |
| 2 | C1-C2-O3-C4 -180°; C2-O3-C4-C5 180°; C5-C6-C7-C8 122°; N10-C11-C12-O13 4°; C11-C12-O13-C14 -75° | 0.48 |
| 3 | C1-C2-O3-C4 -177°; C2-O3-C4-C5 177°; C5-C6-C7-C8 120°; N10-C11-C12-O13 170°; C11-C12-O13-C14 79° | 1.44 |
| 4 | C1-C2-O3-C4 81°; C2-O3-C4-C5 -178°; C5-C6-C7-C8 119°; N10-C11-C12-O13 0°; C11-C12-O13-C14 74° | 1.70 |
| 5 | C1-C2-O3-C4 82°; C2-O3-C4-C5 177°; C5-C6-C7-C8 -58°; N10-C11-C12-O13 164°; C11-C12-O13-C14 81° | 6.26 |

**CCOc1cc(C(F)(F)F)c[nH]1**

| conformer | shape | relative energy (kJ/mol) |
| --- | --- | --- |
| 1 | C1-C2-O3-C4 179°; C2-O3-C4-C5 -1°; C5-C6-C7-F8 60° | 0.00 |
| 2 | C1-C2-O3-C4 -78°; C2-O3-C4-C5 -4°; C5-C6-C7-F8 59° | 3.72 |
| 3 | C1-C2-O3-C4 78°; C2-O3-C4-C5 -86°; C5-C6-C7-F8 180° | 12.56 |
| 4 | C1-C2-O3-C4 74°; C2-O3-C4-C5 -93°; C5-C6-C7-F8 -178° | 12.65 |
| 5 | C1-C2-O3-C4 177°; C2-O3-C4-C5 -170°; C5-C6-C7-F8 59° | 17.38 |

**CCOc1cc(C(F)(F)F)ccc1C(=O)OC**

| conformer | shape | relative energy (kJ/mol) |
| --- | --- | --- |
| 1 | C1-C2-O3-C4 179°; C2-O3-C4-C5 2°; C5-C6-C7-F8 31°; C12-C13-C14-O15 -31°; C13-C14-O16-C17 -179° | 0.00 |
| 2 | C1-C2-O3-C4 180°; C2-O3-C4-C5 -1°; C5-C6-C7-F8 83°; C12-C13-C14-O15 146°; C13-C14-O16-C17 177° | 0.79 |
| 3 | C1-C2-O3-C4 78°; C2-O3-C4-C5 5°; C5-C6-C7-F8 -157°; C12-C13-C14-O15 31°; C13-C14-O16-C17 178° | 4.92 |
| 4 | C1-C2-O3-C4 171°; C2-O3-C4-C5 86°; C5-C6-C7-F8 154°; C12-C13-C14-O15 -145°; C13-C14-O16-C17 -177° | 5.52 |
| 5 | C1-C2-O3-C4 175°; C2-O3-C4-C5 79°; C5-C6-C7-F8 -37°; C12-C13-C14-O15 34°; C13-C14-O16-C17 180° | 7.44 |